# Calculated deprotonation enthalpies (gas phase, 298.15 K, from a machine-learned potential, ±2 kJ/mol)

## C#CC=COCCC#N

| ion formed | atom | deprotonation enthalpy (kJ/mol) |
| --- | --- | --- |
| [C-]#CC=COCCC#N | C | 1523.6 |

## C#CC=COCCc1ccccc1

| ion formed | atom | deprotonation enthalpy (kJ/mol) |
| --- | --- | --- |
| [C-]#CC=COCCc1ccccc1 | C | 1543.0 |